## Computed acidities (isolated molecules, 298.15 K, ±2 kJ/mol)

### N#CC(O)(CN)CCO

ion formed	atom	deprotonation enthalpy (kJ/mol)
N#CC([O-])(CN)CCO	O	1426
N#CC(O)(CN)CC[O-]	O	1449

### N#CC(O)(CO)C1CO1

ion formed	atom	deprotonation enthalpy (kJ/mol)
N#CC([O-])(CO)C1CO1	O	1429

### N#CC(O)(CS)CCO

ion formed	atom	deprotonation enthalpy (kJ/mol)
N#CC(O)(C[S-])CCO	S	1380
N#CC([O-])(CS)CCO	O	1426

### N#CC(O)(F)CN

ion formed	atom	deprotonation enthalpy (kJ/mol)
N#CC([O-])(F)CN	O	1401

### N#CC(O)(S)CC(=O)O

ion formed	atom	deprotonation enthalpy (kJ/mol)
N#CC(O)(S)CC(=O)[O-]	O	1330
N#CC(O)([S-])CC(=O)O	S	1338
N#CC([O-])(S)CC(=O)O	O	1409
N#CC(O)(S)[CH-]C(=O)O	C	1416

### N#CC(O)CC(F)(F)F

ion formed	atom	deprotonation enthalpy (kJ/mol)
N#CC([O-])CC(F)(F)F	O	1449
N#C[C-](O)CC(F)(F)F	C	1512

### N#CC(O)CC1CCC1

ion formed	atom	deprotonation enthalpy (kJ/mol)
N#CC([O-])CC1CCC1	O	1484
N#C[C-](O)CC1CCC1	C	1565

### N#CC(O)CCC(=O)O

ion formed	atom	deprotonation enthalpy (kJ/mol)
N#CC(O)CCC(=O)[O-]	O	1361
N#CC(O)C[CH-]C(=O)O	C	1451
N#C[C-](O)CCC(=O)O	C	1520

### N#CC(O)CCO

ion formed	atom	deprotonation enthalpy (kJ/mol)
N#CC([O-])CCO	O	1439
N#C[C-](O)CCO	C	1547

### N#CC(O)CCl

ion formed	atom	deprotonation enthalpy (kJ/mol)
N#CC([O-])CCl	O	1450

### N#CC(O)CS

ion formed	atom	deprotonation enthalpy (kJ/mol)
N#CC(O)C[S-]	S	1391